Enthalpies of isomers of C8H11BO4 (computed, gas phase, 298.15 K, from a machine-learned potential, ±2 kJ/mol)

isomer                             relative enthalpy (kJ/mol)
OB(O)C(O)(O)Cc1ccccc1              0.0
O=C(O)C[C@H]1C=C[C@@H](B(O)O)C=C1  18.6
COC(=O)[C@H]1C=C[C@@H](B(O)O)C=C1  57.0
O=C(O)C/C=C/C=C/C=C/B(O)O          75.6
OB(O)COCOc1ccccc1                  77.4